## Bond strengths, computed (isolated molecules, 298.15 K, machine-learned potential, ±2 kJ/mol)

### C=C(C)C1CC(=O)OC1=O

bond	radicals formed	bond dissociation enthalpy (kJ/mol)
C-H	[CH]=C(C)C1CC(=O)OC1=O + [H]	466
C-C	C=[C]C1CC(=O)OC1=O + [CH3]	421
C-H	C=C(C)C1[CH]C(=O)OC1=O + [H]	395
C-C	C=[C]C + O=C1[CH]CC(=O)O1	384
C-H	[CH2]C(=C)C1CC(=O)OC1=O + [H]	374
C-H	C=C(C)[C]1CC(=O)OC1=O + [H]	333

### Cc1ccc(C(O)C(O)CCN)cc1

bond	radicals formed	bond dissociation enthalpy (kJ/mol)
C-H	Cc1[c]cc(C(O)C(O)CCN)cc1 + [H]	470
C-H	Cc1c[c]c(C(O)C(O)CCN)cc1 + [H]	469
O-H	Cc1ccc(C(O)C([O])CCN)cc1 + [H]	457
O-H	Cc1ccc(C([O])C(O)CCN)cc1 + [H]	451
C-C	[CH3] + NCCC(O)C(O)c1cc[c]cc1	432
N-H	Cc1ccc(C(O)C(O)CC[NH])cc1 + [H]	421
C-H	Cc1ccc(C(O)C(O)[CH]CN)cc1 + [H]	420
C-C	Cc1cc[c]cc1 + NCCC(O)[CH]O	419
C-O	Cc1ccc(C(O)[CH]CCN)cc1 + [OH]	408
C-H	Cc1ccc(C(O)[C](O)CCN)cc1 + [H]	393
C-H	Cc1ccc(C(O)C(O)C[CH]N)cc1 + [H]	392
C-C	Cc1ccc(C(O)[CH]O)cc1 + [CH2]CN	381
C-O	Cc1ccc([CH]C(O)CCN)cc1 + [OH]	378
C-H	[CH2]c1ccc(C(O)C(O)CCN)cc1 + [H]	373
C-N	[CH2]CC(O)C(O)c1ccc(C)cc1 + [NH2]	373
C-C	[CH2]C(O)C(O)c1ccc(C)cc1 + [CH2]N	362
C-H	Cc1ccc([C](O)C(O)CCN)cc1 + [H]	347
C-C	Cc1ccc([CH]O)cc1 + NCC[CH]O	307

### COC(=O)N1CC(SC)CC1=O

bond	radicals formed	bond dissociation enthalpy (kJ/mol)
C-N	CO[C]=O + CSC1C[N]C(=O)C1	421
C-H	[CH2]OC(=O)N1CC(SC)CC1=O + [H]	418
C-O	C[O] + CSC1CC(=O)N([C]=O)C1	412
C-H	[CH2]SC1CC(=O)N(C(=O)OC)C1 + [H]	394
C-H	COC(=O)N1[CH]C(SC)CC1=O + [H]	391
C-H	COC(=O)N1CC(SC)[CH]C1=O + [H]	391
C-H	COC(=O)N1C[C](SC)CC1=O + [H]	383
C-O	[CH3] + CSC1CC(=O)N(C([O])=O)C1	365
C-S	COC(=O)N1CC([S])CC1=O + [CH3]	313
C-S	COC(=O)N1C[CH]CC1=O + C[S]	295

### C#CCCC(Br)CF

bond	radicals formed	bond dissociation enthalpy (kJ/mol)
C-H	[C]#CCCC(Br)CF + [H]	558
C-C	[C]#C + [CH2]CC(Br)CF	526
C-F	C#CCCC([CH2])Br + [F]	460
C-H	C#CCC[C](Br)CF + [H]	413
C-H	C#CC[CH]C(Br)CF + [H]	410
C-H	C#CCCC(Br)[CH]F + [H]	408
C-C	C#CC[CH2] + FC[CH]Br	384
C-C	C#CCC[CH]Br + [CH2]F	382
C-H	C#C[CH]CC(Br)CF + [H]	377
C-C	C#C[CH2] + [CH2]C(Br)CF	325
C-Br	C#CCC[CH]CF + [Br]	300

### CC(=O)C1COC1=O

bond	radicals formed	bond dissociation enthalpy (kJ/mol)
C-H	CC(=O)C1[CH]OC1=O + [H]	431
C-H	[CH2]C(=O)C1COC1=O + [H]	404
C-H	CC(=O)[C]1COC1=O + [H]	397
C-C	[CH3] + O=[C]C1COC1=O	370
C-C	C[C]=O + O=C1[CH]CO1	347

### CS(=O)(=O)c1ccncc1Br

bond	radicals formed	bond dissociation enthalpy (kJ/mol)
C-H	CS(=O)(=O)c1[c]cncc1Br + [H]	482
C-H	CS(=O)(=O)c1c[c]ncc1Br + [H]	455
C-H	CS(=O)(=O)c1ccn[c]c1Br + [H]	455
C-H	[CH2]S(=O)(=O)c1ccncc1Br + [H]	436
C-Br	CS(=O)(=O)c1[c]cncc1 + [Br]	335
C-S	C[S](=O)=O + Brc1[c]ccnc1	328
C-S	[CH3] + O=[S](=O)c1ccncc1Br	305

### CN(C)c1ccc2cc(C3CC3)oc2c1

bond	radicals formed	bond dissociation enthalpy (kJ/mol)
C-C	CN(C)c1ccc2c[c]oc2c1 + [CH]1CC1	509
C-H	CN(C)c1ccc2[c]c(C3CC3)oc2c1 + [H]	501
C-H	CN(C)c1[c]c2oc(C3CC3)cc2cc1 + [H]	476
C-H	CN(C)c1c[c]c2cc(C3CC3)oc2c1 + [H]	470
C-H	CN(C)c1[c]cc2cc(C3CC3)oc2c1 + [H]	466
C-H	CN(C)c1ccc2cc(C3[CH]C3)oc2c1 + [H]	456
C-H	CN(C)c1ccc2cc([C]3CC3)oc2c1 + [H]	394
C-N	C[N]C + [c]1ccc2cc(C3CC3)oc2c1	392
C-H	[CH2]N(C)c1ccc2cc(C3CC3)oc2c1 + [H]	373
C-N	[CH3] + C[N]c1ccc2cc(C3CC3)oc2c1	275

### CCc1ccc2cc(C=O)oc2c1

bond	radicals formed	bond dissociation enthalpy (kJ/mol)
C-H	CCc1ccc2[c]c(C=O)oc2c1 + [H]	505
C-H	CCc1[c]c2oc(C=O)cc2cc1 + [H]	482
C-H	CCc1c[c]c2cc(C=O)oc2c1 + [H]	475
C-H	CCc1[c]cc2cc(C=O)oc2c1 + [H]	474
C-C	CCc1ccc2c[c]oc2c1 + [CH]=O	441
C-C	[CH2]C + O=Cc1cc2cc[c]cc2o1	430
C-H	[CH2]Cc1ccc2cc(C=O)oc2c1 + [H]	426
C-H	CCc1ccc2cc([C]=O)oc2c1 + [H]	382
C-H	C[CH]c1ccc2cc(C=O)oc2c1 + [H]	361
C-C	[CH3] + [CH2]c1ccc2cc(C=O)oc2c1	319